**Bonds broken and formed, computed (isolated molecules, 298.15 K, bond dissociation enthalpies in kJ/mol, ±2 kJ/mol)**

N#CN1CCN(C(N)=O)CC1 + ammonia, N → hydrazine, NN + N#CN1CCN(C=O)CC1; broken N-C in N#CN1CCN(C(N)=O)CC1 399.3, N-H in ammonia, N 448.6; formed N-N in hydrazine, NN 273.5, C-H in N#CN1CCN(C=O)CC1 395.9; ΔH 847.9 - 669.4 = 178.5 kJ/mol

CC(=O)CC(C)(N)O + hydrogen fluoride, F → CC(=O)CC(N)(O)CF + hydrogen, [H][H]; broken C-H in CC(=O)CC(C)(N)O 433.4, F-H in hydrogen fluoride, F 570.3; formed C-F in CC(=O)CC(N)(O)CF 473.4, H-H in hydrogen, [H][H] 435.4; ΔH 1003.7 - 908.8 = 94.9 kJ/mol

Cc1c[nH]c(Cl)n1 + ammonia, N → Cc1c[nH]c(N)n1 + hydrogen chloride, Cl; broken C-Cl in Cc1c[nH]c(Cl)n1 414.1, N-H in ammonia, N 448.6; formed C-N in Cc1c[nH]c(N)n1 459.1, Cl-H in hydrogen chloride, Cl 431.1; ΔH 862.7 - 890.2 = -27.5 kJ/mol